## Proton affinities of C=C(CC)COC=Cc1cccs1 (calculated, gas phase, 298.15 K, from a machine-learned potential, ±2 kJ/mol)

ion formed,atom,proton affinity (kJ/mol)
C=C(CC)C[OH+]C=Cc1cccs1,O,818